**Conformers (computed, gas phase, atoms numbered as in the SMILES, hydrogens last, ±0.004 eV)**

**C[C@@H]1CC[C@@](N)(C(=O)O)[C@@H]1C**

conformer: shape | ΔE (eV)
- 1: C4-C5-N6-H20 62°; C4-C5-C7-O8 -126°; C5-C7-O9-H22 179° | 0.000
- 2: C4-C5-N6-H20 -143°; C4-C5-C7-O8 70°; C5-C7-O9-H22 -2°; hydrogen bond O9-H···N6 1.87 Å | 0.001
- 3: C4-C5-N6-H20 169°; C4-C5-C7-O8 -134°; C5-C7-O9-H22 178° | 0.021
- 4: C4-C5-N6-H20 62°; C4-C5-C7-O8 47°; C5-C7-O9-H22 -178° | 0.041
- 5: C4-C5-N6-H20 47°; C4-C5-C7-O8 27°; C5-C7-O9-H22 8°; hydrogen bond O9-H···N6 1.93 Å | 0.051

**C[C@@H]1CC[C@@](N)(C(=O)O)[C@H]1C**

- 1: C4-C5-N6-H20 39°; C4-C5-C7-O8 34°; C5-C7-O9-H22 4°; hydrogen bond O9-H···N6 1.90 Å | 0.000
- 2: C4-C5-N6-H20 72°; C4-C5-C7-O8 -131°; C5-C7-O9-H22 178° | 0.039
- 3: C4-C5-N6-H20 169°; C4-C5-C7-O8 -144°; C5-C7-O9-H22 178° | 0.058
- 4: C4-C5-N6-H20 175°; C4-C5-C7-O8 30°; C5-C7-O9-H22 -178° | 0.072
- 5: C4-C5-N6-H20 83°; C4-C5-C7-O8 -116°; C5-C7-O9-H22 -178° | 0.100

**C[C@@H]1CC[C@@](N)(C=O)[C@@H]2C[C@@H](C(=O)CN)SCC[C@H]2C1**

- 1: C4-C5-N6-H29 50°; C4-C5-C7-O8 -115°; C10-C11-C12-O13 30°; C11-C12-C14-N15 68°; C12-C14-N15-H38 -166° | 0.000
- 2: C4-C5-N6-H29 173°; C4-C5-C7-O8 100°; C10-C11-C12-O13 77°; C11-C12-C14-N15 39°; C12-C14-N15-H38 75°; hydrogen bond N15-H···O8 2.19 Å | 0.075
- 3: C4-C5-N6-H29 90°; C4-C5-C7-O8 -104°; C10-C11-C12-O13 48°; C11-C12-C14-N15 63°; C12-C14-N15-H38 79°; hydrogen bond N6-H···O8 2.18 Å | 0.079
- 4: C4-C5-N6-H29 164°; C4-C5-C7-O8 101°; C10-C11-C12-O13 -78°; C11-C12-C14-N15 -173°; C12-C14-N15-H38 -58° | 0.168
- 5: C4-C5-N6-H29 163°; C4-C5-C7-O8 -113°; C10-C11-C12-O13 15°; C11-C12-C14-N15 16°; C12-C14-N15-H38 -78° | 0.172

**C[C@@H]1CC[C@@](N)(C=O)[C@@H]2C[C@H](C(=O)CN)SCC[C@@H]2C1**

- 1: C4-C5-N6-H29 55°; C4-C5-C7-O8 -14°; C10-C11-C12-O13 -33°; C11-C12-C14-N15 170°; C12-C14-N15-H38 -68° | 0.000
- 2: C4-C5-N6-H29 60°; C4-C5-C7-O8 -23°; C10-C11-C12-O13 -31°; C11-C12-C14-N15 167°; C12-C14-N15-H38 -70° | 0.048
- 3: C4-C5-N6-H29 -52°; C4-C5-C7-O8 10°; C10-C11-C12-O13 -30°; C11-C12-C14-N15 169°; C12-C14-N15-H38 47° | 0.056
- 4: C4-C5-N6-H29 60°; C4-C5-C7-O8 -15°; C10-C11-C12-O13 -30°; C11-C12-C14-N15 -60°; C12-C14-N15-H38 -77° | 0.101
- 5: C4-C5-N6-H29 173°; C4-C5-C7-O8 150°; C10-C11-C12-O13 -18°; C11-C12-C14-N15 167°; C12-C14-N15-H38 147° | 0.129

**C[C@@H]1CC[C@](N)(O)O1**

- 1: C4-C5-N6-H17 64°; C4-C5-O7-H19 -180° | 0.000
- 2: C4-C5-N6-H17 173°; C4-C5-O7-H19 82° | 0.026
- 3: C4-C5-N6-H17 -170°; C4-C5-O7-H19 -140° | 0.045
- 4: C4-C5-N6-H17 155°; C4-C5-O7-H19 -162° | 0.048
- 5: C4-C5-N6-H17 -68°; C4-C5-O7-H19 -69° | 0.052

**C[C@@H]1CC[C@@H](N)[C@@H](C(N)=O)CC1**

- 1: C4-C5-N6-H22 -170°; C5-C7-C8-N9 -58°; C7-C8-N9-H25 172°; hydrogen bond N9-H···N6 2.08 Å | 0.000
- 2: C4-C5-N6-H22 -61°; C5-C7-C8-N9 34°; C7-C8-N9-H25 2°; hydrogen bond N9-H···N6 2.02 Å | 0.064
- 3: C4-C5-N6-H22 -45°; C5-C7-C8-N9 176°; C7-C8-N9-H25 -4°; hydrogen bond N6-H···O10 2.18 Å | 0.113
- 4: C4-C5-N6-H22 -174°; C5-C7-C8-N9 -145°; C7-C8-N9-H25 -172°; hydrogen bond N6-H···O10 2.16 Å | 0.120
- 5: C4-C5-N6-H22 -162°; C5-C7-C8-N9 -55°; C7-C8-N9-H25 173°; hydrogen bond N9-H···N6 2.01 Å | 0.122